**Computed reaction thermochemistry (gas phase, 298.15 K, from a machine-learned potential, ±3 kJ/mol)**

{"reaction": "O=C(CF)NCOCCl + Cl ⇌ COCNC(=O)CF + ClCl", "type": "reverse of the chlorination of a saturated carbon", "heat_of_reaction_kj_per_mol": 131}
{"reaction": "CC(=O)CC(O)CP(C)C ⇌ CC(=O)CC(=O)CP(C)C + [H][H]", "type": "reverse of the hydrogenation of the C=O bond", "heat_of_reaction_kj_per_mol": 68}
{"reaction": "CC(CO)CS(C)=O ⇌ C=C(C)CS(C)=O + O", "type": "reverse of the addition of water to the C=C bond", "heat_of_reaction_kj_per_mol": 41}
{"reaction": "C=CN(C)CCF + CC(F)F ⇌ CN(C=CC(F)F)CCF + C", "type": "reverse of the exchange of groups with methane", "heat_of_reaction_kj_per_mol": -14}